Isomers (computed, gas phase, 298.15 K)

C11H16N2O4S2 (±3 kJ/mol):

| isomer | enthalpy above the lowest of these (kJ/mol) |
| --- | --- |
| C[C@]1(OC(=O)[C@H]2CN[C@@H]3CCCS[C@@H]32)S[C@H]1[N+](=O)[O-] | 224 |
| C#C[C@]1(O[C@@](C)(N)SC)C[C@H](C(N)=O)[C@@H](C(=O)O)S1 | 0 |

C11H21NO2S2Si (±1.1 kJ/mol):

| isomer | enthalpy above the lowest of these (kJ/mol) |
| --- | --- |
| C[Si](C)(C)[C@]12NCC[C@@]1(C(=O)OCS)CCS2 | 0 |
| C[Si](C)(C)[C@]12NCC[C@]1(C(=O)OCS)CCS2 | 68 |

C6H12N2O2 (±0.8 kJ/mol):

| isomer | enthalpy above the lowest of these (kJ/mol) |
| --- | --- |
| CC(=O)OC/N=C\N(C)C | 39 |
| CC(=O)OC/N=C/N(C)C | 0 |

C13H21N3 (±1.1 kJ/mol):

| isomer | enthalpy above the lowest of these (kJ/mol) |
| --- | --- |
| c1cc(CC[C@]23CCCN[C@H]2CCC3)n[nH]1 | 0 |
| c1cc(CC[C@]23CCCN[C@@H]2CCC3)n[nH]1 | 8 |

C14H18N4O5 (±1.4 kJ/mol):

| isomer | enthalpy above the lowest of these (kJ/mol) |
| --- | --- |
| CC(=O)N[C@H]1CN[C@@H]2OCO[C@]12NC(=O)c1cccc(NO)c1 | 2 |
| CC(=O)N[C@H]1CN[C@H]2OCO[C@@]21NC(=O)c1cccc(NO)c1 | 107 |
| CC(=O)N[C@H]1CN[C@@H]2OCO[C@@]12NC(=O)c1cccc(NO)c1 | 119 |
| CC(=O)N[C@H]1CN[C@H]2OCO[C@]21NC(=O)c1cccc(NO)c1 | 0 |

C14H16 (±1 kJ/mol):

| isomer | enthalpy above the lowest of these (kJ/mol) |
| --- | --- |
| C#C[C@H]1CC[C@H](c2ccc(C)cc2)C1 | 1 |
| C#C[C@H]1CC[C@@H](c2ccc(C)cc2)C1 | 0 |